Computed positions (Å), a relaxed molecule. Atoms in no particular order

atom,x (Å),y (Å),z (Å)
O1,0.254,-3.128,1.688
O2,2.032,-2.219,0.207
C3,2.068,0.944,0.591
C4,-0.331,-2.639,-0.798
H5,-1.431,3.579,-0.841
C6,0.725,0.452,0.118
O7,-0.146,1.593,0.099
S8,0.656,-2.268,0.616
H9,1.961,1.498,1.523
H10,0.817,0.072,-0.898
H11,0.519,-0.486,2.081
H12,-2.510,2.835,0.331
H13,-2.845,2.644,-1.403
C14,-2.064,2.716,-0.655
C15,-1.243,1.465,-0.672
H16,2.735,0.094,0.725
H17,0.009,-3.616,-1.135
H18,-1.374,-2.674,-0.502
F19,2.609,1.791,-0.355
H20,-0.174,-1.889,-1.567
C21,0.166,-0.613,1.056
O22,-1.511,0.452,-1.271
H23,-0.921,-0.599,1.061

SMILES: CC(=O)O[C@@H](CF)CS(C)(=O)=O